Tautomeric equilibria (computed, gas phase, 298.15 K, ±1.9 kJ/mol)

tautomer A,tautomer B,ΔH (A to B) (kJ/mol),ΔG (A to B) (kJ/mol)
N#CN1CCC(=CO)CC1,N#CN1CCC(C=O)CC1,-30.3,-29.9